Geometry (calculated, gas phase, Å, at the energy minimum)

32
C15H16O
C -0.3269 0.2702 -1.0350
H -2.1716 -0.0601 -0.0889
C 3.8237 3.2564 2.9065
H -1.0708 0.6100 1.6060
C -2.2929 -0.8359 -2.1180
C 1.6785 1.4209 -0.1802
C 2.4288 2.0437 0.8172
C -2.8281 -3.6750 0.9387
H -3.1979 -2.7981 -2.5747
H 0.2386 1.7174 3.3695
H -1.9752 -1.3843 -4.2513
H -3.2468 -0.3894 -2.3698
C 0.6290 1.6313 2.3657
H -1.1710 -4.1162 -1.7693
H 0.2268 0.1720 -1.9633
H -0.5360 -2.6485 -1.0441
O 2.5319 2.7361 3.1489
C -2.1946 -3.4589 -0.0641
H 3.4077 2.4304 0.5806
H 3.7974 4.0416 2.1490
C 0.4099 0.9025 0.0631
C -2.2692 -2.3427 -2.2597
C -0.0979 1.0162 1.3670
C 1.8992 2.1517 2.0971
C -1.5900 -0.1716 -0.9980
C -1.5573 -1.4794 -3.2608
H 4.1601 3.6743 3.8493
H 4.5118 2.4706 2.5899
C -1.4575 -3.1755 -1.2963
H 2.0967 1.3428 -1.1758
H -3.3791 -3.8703 1.8245
H -0.4772 -1.4822 -3.2236
SMILES: C#CC[C@@H]1C[C@@H]1/C=C/c1ccc(OC)cc1

32
C15H16O
C 0.4143 0.7531 0.0888
H -2.0115 -2.1980 1.7124
O 3.2437 3.0966 0.3624
H 1.5126 1.8800 -1.3597
H -1.7485 -4.0887 0.1964
H 2.5646 3.9155 -1.4191
C 0.2294 0.4238 1.4303
C -1.2074 -1.6307 1.2566
H -3.3466 -2.2400 -0.3277
C -0.9823 -3.5992 -0.3898
H -0.2128 -4.2533 -0.7697
H 4.2844 4.1108 -1.0194
C -2.9994 -0.5804 -1.5500
H -3.3742 -2.5810 -2.0462
C 3.4440 3.4253 -0.9974
C -0.8159 -0.5073 1.8768
H 3.6816 2.5391 -1.5884
C 1.0592 1.0435 2.3754
C 1.4092 1.6439 -0.3118
H -0.2495 0.3366 -0.6566
C 2.0552 1.9222 1.9936
C -2.8553 -2.0105 -1.2739
C -0.5947 -2.2064 0.0420
H -3.1562 1.6422 -1.9665
H -0.8630 -2.2675 -2.1430
C -1.4036 -2.4255 -1.2190
C 2.2397 2.2229 0.6425
H 2.7011 2.3914 2.7217
H 0.9224 0.8203 3.4256
C -3.0773 0.6008 -1.7773
H -1.2980 -0.2594 2.8158
H 0.4347 -1.9204 -0.1248
SMILES: C#CC[C@@H]1C[C@@H]1/C=C\c1ccc(OC)cc1

32
C15H16O
C -1.7236 0.7999 -2.2915
H 0.2349 -4.4971 2.3605
C -0.0360 5.1060 -3.4516
C 1.1813 -3.9520 2.3601
C -0.8676 -0.5425 -0.3999
H 0.3875 0.0438 1.1853
H -2.4357 2.0224 -3.9142
O -0.9267 4.0342 -3.6891
H -1.4968 -1.3413 -0.7810
C -0.8260 0.6693 -1.2238
C 1.9443 -4.3193 3.5539
C -0.2301 -0.7422 0.7607
H 1.7784 -1.8409 2.2385
C -0.3118 -1.9856 1.5413
H 0.7794 3.6424 -1.5975
C -1.7386 1.9265 -3.0943
C 0.0677 2.8574 -1.8013
C 0.8996 -2.4693 2.2995
H 1.0030 4.7867 -3.5495
H -0.1709 -0.9382 3.5000
H -0.1907 5.5353 -2.4601
H -0.2571 5.8519 -4.2073
H -2.4260 0.0004 -2.4891
H 1.7289 -4.2689 1.4709
C 0.0690 1.7162 -1.0053
C -0.8422 2.9663 -2.8511
H 0.7954 1.6482 -0.2070
C -0.2655 -1.9168 3.0538
H -0.8793 -2.6143 3.6052
H -0.9422 -2.7580 1.1181
H 3.1252 -4.8311 5.4196
C 2.5723 -4.5897 4.5464
SMILES: C#CC[C@@H]1C[C@H]1/C=C/c1ccc(OC)cc1

24
C10H12O2
C -2.3318 -0.2166 -0.6118
H -1.0828 2.5161 4.1938
C 2.6058 -0.8726 -1.3349
O -1.4440 1.3338 2.6054
C 3.3175 -2.2126 -3.5311
H 2.5932 0.1981 -1.5410
H 3.5977 -2.7450 -4.4054
H -2.4311 -0.6426 1.5756
H -1.1685 -1.9802 -0.0044
H -2.2007 0.6684 -1.2170
C -1.8994 -0.0855 0.8210
H 3.3627 -1.0420 -0.5655
H 1.1374 -2.3654 -0.6254
C 1.2572 -1.3076 -0.8335
O -0.9134 2.0792 0.5550
C -1.3667 1.2179 1.2696
C 3.0057 -1.5983 -2.5422
C 0.2357 -0.4706 -0.6519
H -3.2116 -0.8075 -0.8126
C -1.0849 -0.9154 -0.1744
H -1.4972 3.4073 2.7023
H 0.3521 0.5849 -0.8670
H 0.1098 2.6847 2.8749
C -0.9428 2.5715 3.1207
SMILES: C#CC/C=C/[C@@H]1C[C@@H]1C(=O)OC

24
C10H12O2
H 1.0211 2.9114 -0.0764
O 3.0016 -0.9931 0.4921
H -5.9732 1.5655 0.0722
O 2.0919 -0.5811 -1.5192
H -3.0244 -1.1243 1.4150
C 0.9468 1.9101 -0.4701
H 1.0678 1.8047 -1.5383
C 1.5217 0.7960 0.3544
C -0.7733 0.0040 -0.6269
H -2.4582 -1.1413 -1.0428
C 0.0058 0.9513 0.1903
C -2.7870 -0.1864 0.9081
C -5.0685 1.0664 0.3146
H 1.9128 1.0221 1.3334
H -0.3112 -0.3057 -1.5552
H 4.3363 -1.7251 -0.9200
C 3.7015 -2.0847 -0.1145
H -0.4704 1.3149 1.0884
C -1.9829 -0.4791 -0.3300
C -4.0416 0.5009 0.5941
H -2.2200 0.4147 1.6168
C 2.2097 -0.3081 -0.3493
H 2.9968 -2.8092 -0.5140
H 4.2968 -2.5238 0.6773
SMILES: C#CC/C=C\[C@@H]1C[C@@H]1C(=O)OC

24
C10H12O2
H 4.0258 2.6218 -2.0618
H -0.2269 -1.9238 1.4355
C -2.4639 -3.9977 2.4111
H -2.0543 1.9841 -0.4285
H -3.1357 -4.5326 3.0348
H -2.1706 -2.6111 -0.8657
O 2.1826 2.0716 -1.4646
C -1.6947 -3.3882 1.7120
H 3.9971 1.7276 -0.5157
C -1.4402 -0.6784 -0.6174
H -0.0527 -3.3440 0.4274
C -1.5200 -1.9693 -0.2853
C -0.6309 0.3568 0.0462
H -0.1277 1.3397 -1.8989
H -2.0291 -0.3369 -1.4626
O 1.7396 1.9669 0.7361
C 3.5084 2.4879 -1.1191
H -0.0373 0.0713 0.9016
C -1.1143 1.7711 0.0574
H 3.4779 3.4195 -0.5604
C 1.3851 1.8389 -0.4107
H -0.8734 2.3668 0.9241
C 0.0394 1.4025 -0.8352
C -0.7839 -2.6445 0.8397
SMILES: C#CC/C=C\[C@@H]1C[C@H]1C(=O)OC